# Effects of one substituent (computed, isolated molecules, 298.15 K, machine-learned potential, ±0.5 kcal/mol)

## Bond dissociation enthalpy

| substituent | molecule | product | bond dissociation enthalpy (kcal/mol) |
| --- | --- | --- | --- |
| trifluoromethyl | CSC(CO)CC(F)(F)F | CS[CH]CC(F)(F)F + [CH2]O | 78.8 |
| cyclobutyl | CSC(CO)CC1CCC1 | CS[CH]CC1CCC1 + [CH2]O | 80.7 |
| H | CSC(C)CO | C[CH]SC + [CH2]O | 81.0 |
| ethyl | CCCC(CO)SC | CCC[CH]SC + [CH2]O | 81.0 |
| chloromethyl | CSC(CO)CCCl | CS[CH]CCCl + [CH2]O | 81.1 |
| propynyl | CC#CCC(CO)SC | CC#CC[CH]SC + [CH2]O | 82.4 |

| substituent | molecule | product | bond dissociation enthalpy (kcal/mol) |
| --- | --- | --- | --- |
| amino | NC(=O)CC(=O)C(=O)O | NC(=O)[CH]C(=O)C(=O)O + [H] | 90.0 |
| H | O=CCC(=O)C(=O)O | O=C[CH]C(=O)C(=O)O + [H] | 90.0 |
| methyl | CC(=O)CC(=O)C(=O)O | CC(=O)[CH]C(=O)C(=O)O + [H] | 92.0 |
| hydroxy | O=C(O)CC(=O)C(=O)O | O=C(O)[CH]C(=O)C(=O)O + [H] | 94.5 |
| carboxy | O=C(O)C(=O)CC(=O)C(=O)O | O=C(O)C(=O)[CH]C(=O)C(=O)O + [H] | 95.0 |
| propynyl | CC#CC(=O)CC(=O)C(=O)O | CC#CC(=O)[CH]C(=O)C(=O)O + [H] | 95.2 |

## Hydrolysis of the C(=O)-N bond with O

| substituent | molecule | product | reaction enthalpy (kcal/mol) |
| --- | --- | --- | --- |
| H | CC(=O)Nc1cccc(O)c1 | CC(=O)O + Nc1cccc(O)c1 | 1.8 |
| tert-butyl | CC(C)(C)CC(=O)Nc1cccc(O)c1 | CC(C)(C)CC(=O)O + Nc1cccc(O)c1 | 2.6 |
| hydroxymethyl | O=C(CCO)Nc1cccc(O)c1 | Nc1cccc(O)c1 + O=C(O)CCO | 2.6 |
| cyclopropyl | O=C(CC1CC1)Nc1cccc(O)c1 | Nc1cccc(O)c1 + O=C(O)CC1CC1 | 3.4 |
| vinyl | C=CCC(=O)Nc1cccc(O)c1 | C=CCC(=O)O + Nc1cccc(O)c1 | 3.5 |
| trifluoromethyl | O=C(CC(F)(F)F)Nc1cccc(O)c1 | Nc1cccc(O)c1 + O=C(O)CC(F)(F)F | 3.7 |
| aminomethyl | NCCC(=O)Nc1cccc(O)c1 | NCCC(=O)O + Nc1cccc(O)c1 | 4.1 |
| amino | NCC(=O)Nc1cccc(O)c1 | NCC(=O)O + Nc1cccc(O)c1 | 4.7 |
| phenyl | O=C(Cc1ccccc1)Nc1cccc(O)c1 | Nc1cccc(O)c1 + O=C(O)Cc1ccccc1 | 4.8 |
| formyl | O=CCC(=O)Nc1cccc(O)c1 | Nc1cccc(O)c1 + O=CCC(=O)O | 5.1 |
| mercapto | O=C(CS)Nc1cccc(O)c1 | Nc1cccc(O)c1 + O=C(O)CS | 5.2 |
| acetyl | CC(=O)CC(=O)Nc1cccc(O)c1 | CC(=O)CC(=O)O + Nc1cccc(O)c1 | 5.4 |
| methoxycarbonyl | COC(=O)CC(=O)Nc1cccc(O)c1 | COC(=O)CC(=O)O + Nc1cccc(O)c1 | 5.6 |
| carboxy | O=C(O)CC(=O)Nc1cccc(O)c1 | Nc1cccc(O)c1 + O=C(O)CC(=O)O | 5.8 |
| cyano | N#CCC(=O)Nc1cccc(O)c1 | N#CCC(=O)O + Nc1cccc(O)c1 | 5.8 |
| dimethylamino | CN(C)CC(=O)Nc1cccc(O)c1 | CN(C)CC(=O)O + Nc1cccc(O)c1 | 5.8 |
| chloro | O=C(CCl)Nc1cccc(O)c1 | Nc1cccc(O)c1 + O=C(O)CCl | 6.4 |
| methoxy | COCC(=O)Nc1cccc(O)c1 | COCC(=O)O + Nc1cccc(O)c1 | 6.5 |
| methylsulfonyl | CS(=O)(=O)CC(=O)Nc1cccc(O)c1 | CS(=O)(=O)CC(=O)O + Nc1cccc(O)c1 | 6.6 |
| fluoro | O=C(CF)Nc1cccc(O)c1 | Nc1cccc(O)c1 + O=C(O)CF | 6.7 |